Conformers (computed, gas phase, atoms numbered as in the SMILES, hydrogens last, ±0.1 kcal/mol)

**CC(=O)/C(C)=C\C(F)F**

| conformer | shape | energy above the lowest (kcal/mol) |
| --- | --- | --- |
| 1 | C1-C2-C4-C5 -30°; C4-C6-C7-F8 -132° | 0.00 |
| 2 | C1-C2-C4-C5 25°; C4-C6-C7-F8 71° | 0.90 |

**CC(=O)/C(C)=C/C1CCC1**

| conformer | shape | energy above the lowest (kcal/mol) |
| --- | --- | --- |
| 1 | C1-C2-C4-C5 -179°; C4-C6-C7-C8 129° | 0.00 |
| 2 | C1-C2-C4-C5 180°; C4-C6-C7-C8 -177° | 1.58 |
| 3 | C1-C2-C4-C5 6°; C4-C6-C7-C8 130° | 2.06 |
| 4 | C1-C2-C4-C5 180°; C4-C6-C7-C8 -54° | 2.95 |

**CC(=O)/C(C)=C\C1CCC1**

| conformer | shape | energy above the lowest (kcal/mol) |
| --- | --- | --- |
| 1 | C1-C2-C4-C5 25°; C4-C6-C7-C8 -99° | 0.00 |
| 2 | C1-C2-C4-C5 -27°; C4-C6-C7-C8 -153° | 0.01 |
| 3 | C1-C2-C4-C5 -160°; C4-C6-C7-C8 -114° | 0.73 |
| 4 | C1-C2-C4-C5 -26°; C4-C6-C7-C8 -157° | 1.26 |
| 5 | C1-C2-C4-C5 -168°; C4-C6-C7-C8 165° | 1.77 |

**CC(=O)/C(C)=C\[C@H]1CO1**

| conformer | shape | energy above the lowest (kcal/mol) |
| --- | --- | --- |
| 1 | C1-C2-C4-C5 -25°; C4-C6-C7-C8 141° | 0.00 |
| 2 | C1-C2-C4-C5 88°; C4-C6-C7-C8 -55° | 1.56 |
| 3 | C1-C2-C4-C5 -153°; C4-C6-C7-C8 158° | 1.93 |

**CC(=O)/C(C)=C/Cc1ccccc1**

| conformer | shape | energy above the lowest (kcal/mol) |
| --- | --- | --- |
| 1 | C1-C2-C4-C5 179°; C4-C6-C7-C8 -115°; C6-C7-C8-C9 62° | 0.00 |
| 2 | C1-C2-C4-C5 -178°; C4-C6-C7-C8 119°; C6-C7-C8-C9 104° | 0.06 |
| 3 | C1-C2-C4-C5 179°; C4-C6-C7-C8 -79°; C6-C7-C8-C9 -51° | 1.16 |
| 4 | C1-C2-C4-C5 179°; C4-C6-C7-C8 -71°; C6-C7-C8-C9 -34° | 1.18 |
| 5 | C1-C2-C4-C5 -7°; C4-C6-C7-C8 109°; C6-C7-C8-C9 119° | 2.40 |

**CC(=O)/C(C)=C\S(C)(=O)=O**

| conformer | shape | energy above the lowest (kcal/mol) |
| --- | --- | --- |
| 1 | C1-C2-C4-C5 79°; C4-C6-S7-C8 -84° | 0.00 |
| 2 | C1-C2-C4-C5 -101°; C4-C6-S7-C8 -116° | 2.54 |